Isomers of C10H20N2, computed (isolated molecules, 298.15 K, ±0.2 kcal/mol)

isomer: relative enthalpy (kcal/mol)
C1CNC[C@@H]2CCCC[C@@H]2NC1: 0.0
C1CNC[C@@H]2CCCC[C@H]2NC1: 0.9